## Geometry and vibrations (calculated, isolated molecules, Å, at the energy minimum)

### C#CCC[C@@H](Br)C1CC1, C8H11Br

Frequencies (harmonic, cm-1): 37, 68, 92, 152, 165, 212, 275, 322, 340, 377, 437, 557, 623, 643, 654, 780, 818, 840, 863, 892, 942, 973, 1013, 1043, 1055, 1079, 1120, 1134, 1167, 1186, 1201, 1224, 1240, 1275, 1320, 1365, 1388, 1438, 1475, 1478, 1483, 1518, 2173, 3037, 3056, 3087, 3098, 3102, 3143, 3150, 3168, 3232, 3245, 3462
Zero-point energy: 437.9 kJ/mol
Entropy at 298.15 K (vibrations below 60 cm^-1 counted as 60): 423.6 J/(mol K)
Rotational constants (GHz): 1.161, 0.888, 0.597

20
C8H11Br
C 0.36 -1.66 -2.94
C -0.23 -1.89 -1.91
C -0.91 -2.14 -0.64
C -0.40 -1.22 0.47
C -0.58 0.26 0.19
Br -2.50 0.68 0.13
C 0.09 1.13 1.20
C 1.53 1.50 0.94
C 0.44 2.54 0.83
H 0.86 -1.47 -3.85
H -0.76 -3.18 -0.35
H -1.98 -1.99 -0.77
H -0.89 -1.47 1.41
H 0.67 -1.39 0.61
H -0.22 0.50 -0.81
H -0.20 0.95 2.23
H 2.20 1.55 1.79
H 1.97 1.14 0.03
H 0.37 3.29 1.60
H 0.16 2.87 -0.16

### C#CCC[C@@H](Br)Cc1ccccc1, C12H13Br

Frequencies (harmonic, cm-1): 27, 31, 58, 65, 103, 166, 186, 227, 245, 327, 348, 358, 404, 411, 503, 542, 572, 628, 642, 653, 657, 712, 766, 815, 834, 847, 860, 917, 935, 988, 1006, 1010, 1019, 1048, 1049, 1052, 1105, 1128, 1172, 1181, 1188, 1200, 1229, 1240, 1295, 1331, 1336, 1350, 1366, 1371, 1409, 1478, 1484, 1487, 1493, 1533, 1633, 1654, 2175, 3038, 3051, 3055, 3087, 3097, 3100, 3113, 3168, 3171, 3187, 3196, 3208, 3464
Zero-point energy: 560.9 kJ/mol
Entropy at 298.15 K (vibrations below 60 cm^-1 counted as 60): 484.6 J/(mol K)
Rotational constants (GHz): 0.861, 0.335, 0.280

26
C12H13Br
C -1.05 1.50 -3.25
C -0.02 1.74 -2.67
C 1.23 1.99 -1.94
C 1.35 1.12 -0.69
C 1.34 -0.36 -0.97
Br 2.94 -0.85 -2.00
C 1.31 -1.22 0.29
C 0.02 -1.03 1.04
C -1.17 -1.57 0.54
C -2.38 -1.38 1.21
C -2.41 -0.65 2.40
C -1.23 -0.11 2.91
C -0.03 -0.31 2.23
H -1.95 1.30 -3.77
H 2.07 1.81 -2.60
H 1.26 3.04 -1.65
H 0.50 1.33 -0.03
H 2.26 1.39 -0.15
H 0.52 -0.62 -1.63
H 1.42 -2.27 0.00
H 2.16 -0.96 0.92
H -1.15 -2.14 -0.37
H -3.29 -1.80 0.81
H -3.34 -0.50 2.92
H -1.24 0.45 3.83
H 0.89 0.11 2.63

### C#CCC[C@@H](Br)OC(F)(F)F, C6H6BrF3O

Frequencies (harmonic, cm-1): 28, 40, 67, 83, 147, 171, 231, 247, 290, 335, 405, 442, 472, 542, 604, 631, 651, 662, 688, 728, 818, 879, 890, 1012, 1030, 1088, 1136, 1201, 1216, 1224, 1266, 1288, 1316, 1363, 1377, 1428, 1480, 1486, 2177, 3061, 3073, 3104, 3126, 3138, 3462
Zero-point energy: 299.7 kJ/mol
Entropy at 298.15 K (vibrations below 60 cm^-1 counted as 60): 454.3 J/(mol K)
Rotational constants (GHz): 0.795, 0.663, 0.429

17
C6H6BrF3O
C 1.25 -2.60 0.40
C 0.63 -1.72 0.95
C -0.15 -0.65 1.56
C -1.30 -0.19 0.66
C -0.81 0.36 -0.65
Br -2.32 0.74 -1.82
O -0.10 1.55 -0.37
C 0.98 1.80 -1.15
F 1.46 2.98 -0.81
F 1.94 0.89 -0.98
F 0.68 1.81 -2.45
H 1.81 -3.38 -0.06
H 0.51 0.20 1.78
H -0.55 -0.99 2.51
H -1.89 0.58 1.17
H -1.96 -1.03 0.45
H -0.18 -0.35 -1.19

### C#CCCCC(Br)Br, C6H8Br2

Frequencies (harmonic, cm-1): 39, 45, 124, 155, 174, 212, 262, 337, 353, 412, 552, 572, 648, 654, 719, 768, 855, 924, 960, 1041, 1082, 1123, 1174, 1194, 1217, 1278, 1327, 1354, 1390, 1392, 1476, 1490, 1496, 2173, 3046, 3052, 3058, 3089, 3102, 3112, 3158, 3463
Zero-point energy: 323.3 kJ/mol
Entropy at 298.15 K (vibrations below 60 cm^-1 counted as 60): 421.9 J/(mol K)
Rotational constants (GHz): 0.988, 0.655, 0.435

16
C6H8Br2
C 1.54 -1.34 1.92
C 0.53 -1.32 1.26
C -0.68 -1.23 0.44
C -1.19 0.20 0.29
C -0.14 1.19 -0.19
C 0.59 0.76 -1.45
Br 1.92 2.08 -1.94
Br -0.64 0.48 -2.93
H 2.43 -1.39 2.50
H -0.48 -1.66 -0.54
H -1.46 -1.85 0.89
H -2.04 0.20 -0.40
H -1.56 0.56 1.26
H -0.59 2.17 -0.36
H 0.63 1.32 0.58
H 1.13 -0.17 -1.33

### C#CCCC[C@@H](Br)C(=O)OC, C8H11BrO2

Frequencies (harmonic, cm-1): 35, 38, 47, 102, 120, 135, 154, 202, 216, 238, 294, 334, 350, 406, 457, 561, 567, 646, 651, 735, 740, 799, 860, 910, 940, 964, 1034, 1054, 1093, 1137, 1169, 1186, 1203, 1212, 1229, 1270, 1316, 1346, 1372, 1392, 1420, 1478, 1481, 1491, 1496, 1497, 1507, 1799, 2172, 3042, 3046, 3056, 3067, 3089, 3104, 3111, 3137, 3151, 3185, 3463
Zero-point energy: 462.4 kJ/mol
Entropy at 298.15 K (vibrations below 60 cm^-1 counted as 60): 478.6 J/(mol K)
Rotational constants (GHz): 0.904, 0.557, 0.406

22
C8H11BrO2
C 2.49 2.38 -0.26
C 2.10 1.59 -1.09
C 1.61 0.61 -2.05
C 1.59 -0.82 -1.49
C 0.83 -0.95 -0.18
C -0.57 -0.39 -0.20
Br -1.67 -1.26 -1.57
C -1.30 -0.61 1.11
O -1.05 -1.48 1.89
O -2.27 0.30 1.28
C -3.04 0.12 2.47
H 2.85 3.08 0.45
H 0.61 0.89 -2.38
H 2.24 0.64 -2.94
H 1.15 -1.47 -2.24
H 2.61 -1.15 -1.33
H 0.78 -2.00 0.13
H 1.36 -0.42 0.61
H -0.60 0.66 -0.45
H -2.41 0.20 3.35
H -3.78 0.92 2.45
H -3.52 -0.85 2.46

### C#CCCC[C@@H](Br)C(C)C, C9H15Br

Frequencies (harmonic, cm-1): 29, 60, 71, 109, 137, 176, 198, 224, 240, 265, 290, 313, 340, 410, 477, 483, 559, 632, 643, 650, 774, 829, 871, 890, 934, 974, 983, 1026, 1047, 1077, 1095, 1119, 1156, 1174, 1221, 1240, 1261, 1292, 1328, 1347, 1365, 1369, 1381, 1409, 1416, 1426, 1481, 1484, 1494, 1500, 1502, 1512, 1519, 2173, 2998, 3024, 3036, 3040, 3042, 3045, 3072, 3086, 3088, 3103, 3111, 3117, 3122, 3124, 3464
Zero-point energy: 570.9 kJ/mol
Entropy at 298.15 K (vibrations below 60 cm^-1 counted as 60): 470.0 J/(mol K)
Rotational constants (GHz): 1.351, 0.476, 0.385

25
C9H15Br
C -3.10 0.44 -2.78
C -2.92 -0.42 -1.96
C -2.67 -1.43 -0.93
C -1.85 -0.89 0.25
C -0.47 -0.44 -0.17
C 0.36 0.14 0.96
Br 0.80 -1.30 2.24
C 1.62 0.87 0.51
C 2.58 0.00 -0.29
C 2.33 1.56 1.67
H -3.27 1.18 -3.52
H -2.15 -2.28 -1.38
H -3.63 -1.80 -0.57
H -1.77 -1.68 1.00
H -2.39 -0.06 0.71
H -0.56 0.34 -0.93
H 0.07 -1.27 -0.63
H -0.25 0.82 1.56
H 1.24 1.66 -0.16
H 2.11 -0.42 -1.17
H 2.96 -0.81 0.33
H 3.43 0.60 -0.62
H 1.64 2.17 2.25
H 3.13 2.20 1.30
H 2.77 0.82 2.34